Calculated proton affinities (isolated molecules, 298.15 K, ±0.5 kcal/mol)

CP(C)(=O)CC(O)CC(=O)O:

ion formed	atom	proton affinity (kcal/mol)
CP(C)(=[OH+])CC(O)CC(=O)O	O	226.6

CP(C)(=O)CC(O)CC(F)(F)F:

ion formed	atom	proton affinity (kcal/mol)
CP(C)(=[OH+])CC(O)CC(F)(F)F	O	221.8

CP(C)(=O)CC(O)CCN:

ion formed	atom	proton affinity (kcal/mol)
CP(C)(=O)CC(O)CC[NH3+]	N	241.8
CP(C)(=[OH+])CC(O)CCN	O	236.8